Distorted molecules: calculated forces (eV/Å, ±0.009) and positions (Å); atoms in the order of the SMILES, hydrogens last

C[Si](C)(C)/C=C\N=[N+]=[N-]:

Energy above the relaxed shape: 3.534 eV

20
forces, positions
C 1.009 -3.187 0.763 -0.928 -0.213 1.699
Si -1.478 5.533 4.237 0.522 0.087 0.512
C 2.937 -10.807 -0.905 1.166 -1.308 -0.116
C 0.854 -2.675 -1.523 1.867 1.072 1.546
C 0.835 0.036 0.290 -0.075 1.217 -0.809
C -1.843 2.482 -5.628 -1.005 0.820 -1.656
N -3.728 -5.337 -0.870 -1.539 -0.431 -1.765
N 2.639 4.239 0.974 -2.563 -0.804 -2.569
N 1.659 -0.651 1.896 -3.384 -0.924 -3.376
H 0.182 -0.175 -0.245 -1.693 -0.819 1.201
H -0.578 1.554 -1.604 -0.582 -0.915 2.591
H -0.082 1.383 0.559 -1.509 0.577 2.083
H -0.793 3.001 -2.503 1.490 -2.225 0.911
H -1.529 0.526 0.703 2.151 -1.382 -0.697
H 1.446 2.373 0.672 0.429 -2.134 -0.603
H -0.770 0.186 0.268 2.796 1.266 0.960
H -0.776 2.143 0.543 1.444 1.930 1.931
H -0.199 -0.250 -0.140 2.212 0.508 2.419
H -0.555 -0.084 0.069 0.479 2.129 -1.042
H 0.771 -0.288 2.443 -1.300 1.383 -2.673

CC#CCBc1ccco1:

Energy above the relaxed shape: 10.216 eV

19
forces, positions
C 0.425 3.918 9.213 3.277 -1.552 -1.286
C 0.874 0.425 -3.285 2.199 -1.517 -0.047
C 0.890 -0.660 1.505 1.233 -1.314 0.681
C -8.552 9.847 -27.303 0.207 -1.322 1.818
B 3.457 -4.339 3.670 -0.132 0.391 1.437
C -4.707 6.655 -6.503 -1.143 0.639 0.475
C -4.654 -2.313 -1.652 -1.396 2.011 0.002
C 7.853 -13.383 8.923 -2.759 2.008 -0.935
C 11.396 11.890 9.119 -2.994 0.591 -1.102
O -0.116 -3.085 1.485 -2.040 -0.061 -0.368
H -0.830 1.225 -2.437 3.045 -1.098 -2.158
H 1.357 -4.133 -0.751 3.786 -2.398 -1.207
H -2.705 -0.919 -2.625 4.256 -0.930 -0.572
H 9.318 -6.325 23.839 0.494 -1.493 2.529
H -1.291 -1.120 1.046 -0.532 -1.816 1.240
H -0.989 -0.196 -0.814 0.633 1.167 2.016
H 0.973 0.529 0.766 -1.054 2.988 0.203
H -4.563 9.720 -7.367 -3.055 2.641 -1.469
H -8.136 -7.736 -6.830 -3.532 0.068 -1.558

O=C(CO)CO[N+](=O)[O-]:

Energy above the relaxed shape: 4.243 eV

14
forces, positions
O -11.466 -6.425 -8.022 -1.414 -1.155 -0.925
C 11.527 6.327 8.831 -0.635 -0.657 -0.365
C 0.316 -0.310 -4.347 0.805 -0.931 -0.514
O 10.956 3.122 3.725 0.842 -1.923 -1.560
C -5.218 -1.432 3.886 -0.865 0.200 0.811
O 0.815 2.252 -2.449 0.128 0.752 1.606
N -14.053 -9.244 -7.249 0.546 2.037 0.694
O 15.509 10.495 7.975 1.318 2.670 0.970
O -1.193 -1.885 0.360 -0.126 2.215 -0.336
H 0.532 -0.579 1.294 1.268 -1.276 0.360
H -0.421 -1.119 0.250 1.325 0.021 -0.849
H -9.301 -2.361 -2.813 0.090 -2.163 -1.835
H 0.696 1.312 -2.273 -1.299 -0.550 1.688
H 1.301 -0.154 0.831 -1.779 0.822 0.543

C=C[C@H](S/C=C\C=O)c1ccc(OC)cc1:

Energy above the relaxed shape: 0.244 eV

30
forces, positions
C -0.083 0.014 -0.148 1.341 0.118 -3.238
C 0.929 -0.011 0.580 0.402 -0.159 -2.333
C -5.794 -0.578 -1.014 0.785 -0.374 -0.872
S 0.393 0.364 -0.100 0.292 -2.108 -0.388
C 0.006 -0.132 0.027 1.307 -3.004 -1.480
C 0.006 0.013 -0.029 1.555 -4.326 -1.421
C -0.012 0.027 0.025 1.024 -5.198 -0.377
O 0.004 -0.023 -0.009 1.223 -6.394 -0.333
C 0.944 -0.137 -0.090 -0.089 0.520 0.024
C -0.102 0.097 0.097 0.562 1.412 0.862
C -0.017 0.032 0.034 -0.146 2.277 1.696
C 0.034 0.018 0.009 -1.537 2.241 1.693
O 0.006 0.000 0.006 -2.329 3.031 2.461
C -0.022 -0.008 0.001 -1.678 3.948 3.321
C 0.013 0.015 0.018 -2.205 1.342 0.858
C 0.117 -0.195 -0.211 -1.489 0.494 0.036
H 0.021 0.009 -0.037 1.089 0.287 -4.274
H -0.002 0.001 -0.018 2.383 0.197 -2.957
H 0.026 -0.035 0.244 -0.638 -0.235 -2.627
H 3.490 0.518 0.611 1.764 -0.238 -0.702
H 0.003 0.000 -0.004 1.732 -2.414 -2.283
H -0.005 -0.006 0.002 2.177 -4.789 -2.175
H 0.013 -0.005 -0.008 0.418 -4.703 0.403
H 0.000 0.014 0.008 1.644 1.441 0.873
H -0.005 -0.001 0.000 0.395 2.959 2.333
H 0.009 0.007 -0.004 -1.080 4.662 2.754
H 0.004 0.002 -0.002 -2.467 4.473 3.848
H 0.001 -0.003 0.001 -1.042 3.430 4.040
H 0.020 -0.004 -0.007 -3.286 1.325 0.874
H 0.001 0.011 0.016 -2.021 -0.203 -0.599